One bond to hydrogen stretched or pressed: computed positions (Å) and forces (kcal/mol/Å, ±0.2); atoms in the order of the SMILES, hydrogens last

molecule                          bond     relaxed length (Å)  length (Å)  force on H, away from its neighbour (kcal/mol/Å)  energy above the relaxed shape (kcal/mol)
CC(=O)NCC(=O)[C@H](O)NC(C)=O      C12–H24  1.087               1.196       -62.7                                             3.8
C=C[C@H]1CCC[C@H](OS(=O)(=O)O)C1  C5–H20   1.091               1.004       85.2                                              3.4

CC(=O)NCC(=O)[C@H](O)NC(C)=O

atom x y z Fx Fy Fz
C1 -1.479 4.222 -0.457 0.0 -0.4 0.4
C2 -1.486 2.779 -0.027 0.1 0.5 0.1
O3 -2.131 1.924 -0.606 0.0 0.0 0.2
N4 -0.745 2.476 1.079 -0.6 -0.3 -0.8
C5 -0.593 1.089 1.420 0.2 0.2 0.4
C6 0.190 0.322 0.372 -0.1 0.3 -0.1
O7 0.938 0.853 -0.412 0.1 -0.1 0.0
C8 -0.014 -1.184 0.382 -0.7 0.0 0.4
O9 0.068 -1.600 1.720 0.2 0.3 0.0
N10 0.970 -1.798 -0.461 0.8 -0.5 -0.5
C11 0.995 -3.145 -0.571 0.2 -2.2 1.6
C12 2.005 -3.730 -1.517 27.6 -41.8 26.0
O13 0.217 -3.842 0.072 -0.2 0.7 -0.1
H14 -2.502 4.591 -0.446 0.0 0.0 -0.1
H15 -0.863 4.852 0.181 0.0 0.1 0.1
H16 -1.114 4.274 -1.479 0.1 0.0 -0.4
H17 -0.044 3.129 1.375 0.3 0.2 0.3
H18 -1.570 0.626 1.537 -0.2 -0.2 0.0
H19 -0.071 0.989 2.371 0.0 0.0 -0.1
H20 -1.014 -1.395 -0.015 0.1 -0.1 -0.1
H21 -0.085 -2.555 1.689 0.0 -0.3 -0.2
H22 1.607 -1.195 -0.954 0.1 0.1 0.1
H23 2.722 -2.994 -1.874 1.0 -1.3 1.0
H24 2.580 -4.621 -0.963 -30.1 46.7 -29.0
H25 1.474 -4.152 -2.368 0.9 -1.8 0.9

C=C[C@H]1CCC[C@H](OS(=O)(=O)O)C1

atom x y z Fx Fy Fz
C1 -3.107 -0.662 -1.870 0.1 -0.2 0.3
C2 -1.812 -0.382 -2.007 -0.6 0.0 -0.3
C3 -0.799 -0.485 -0.911 0.1 0.3 0.2
C4 0.302 -1.487 -1.268 0.6 0.3 -2.0
C5 1.358 -1.573 -0.172 34.2 27.9 -67.1
C6 1.969 -0.204 0.105 0.8 0.5 -1.3
C7 0.906 0.827 0.424 0.8 0.4 0.5
O8 0.305 0.404 1.703 -0.1 0.0 -0.1
S9 -0.071 1.516 2.725 0.0 -0.2 -0.7
O10 -0.726 0.854 3.788 -0.1 0.0 0.3
O11 -0.624 2.631 2.057 0.0 -0.1 0.1
O12 1.348 2.003 3.230 0.5 -0.7 1.0
C13 -0.184 0.889 -0.626 -0.6 0.0 0.3
H14 -3.510 -0.990 -0.921 0.0 0.1 -0.1
H15 -3.795 -0.570 -2.698 0.1 0.1 -0.1
H16 -1.438 -0.052 -2.973 0.1 -0.1 0.1
H17 -1.304 -0.831 -0.004 0.1 0.1 -0.1
H18 -0.143 -2.467 -1.447 0.0 0.0 0.1
H19 0.772 -1.175 -2.207 -0.4 -0.1 -0.1
H20 0.938 -1.927 0.668 -35.8 -29.7 71.4
H21 2.143 -2.274 -0.457 0.7 0.7 -1.4
H22 2.504 0.148 -0.781 0.2 0.3 0.2
H23 2.688 -0.249 0.924 -0.1 0.0 -0.1
H24 1.351 1.809 0.581 -0.2 -0.3 -0.1
H25 1.643 1.398 3.923 -0.3 0.7 -0.8
H26 0.269 1.279 -1.543 0.1 0.1 -0.3
H27 -0.949 1.598 -0.315 0.0 0.0 0.0